## Length of the C=O bond by substituent (computed, isolated molecules)

substituent     molecule                       length of the C=O bond (Å)
H               NC(=O)Nc1ccc(F)cc1             1.213
propargyl       C#CCNC(=O)Nc1ccc(F)cc1         1.214
vinyl           C=CNC(=O)Nc1ccc(F)cc1          1.215
cyanomethyl     N#CCNC(=O)Nc1ccc(F)cc1         1.215
trimethylsilyl  C[Si](C)(C)NC(=O)Nc1ccc(F)cc1  1.220

substituent  molecule                length of the C=O bond (Å)
acetoxy      CC(=O)OCC(=O)Cc1ccccc1  1.207
carboxy      O=C(O)CC(=O)Cc1ccccc1   1.209
acetyl       CC(=O)CC(=O)Cc1ccccc1   1.210
vinyl        C=CCC(=O)Cc1ccccc1      1.211
silyl        O=C(C[SiH3])Cc1ccccc1   1.212